**Proton affinities (calculated, isolated molecules, 298.15 K, ±0.5 kcal/mol)**

CCc1cc(C)on1

ion formed        atom  proton affinity (kcal/mol)
CCc1cc(C)o[nH+]1  N     214.9

CCc1cc(C2CC2)on1

ion formed            atom  proton affinity (kcal/mol)
CCc1cc(C2CC2)o[nH+]1  N     217.4

CCc1cc(C=O)on1

ion formed          atom  proton affinity (kcal/mol)
CCc1cc(C=O)o[nH+]1  N     202.8
CCc1cc(C=[OH+])on1  O     190.1

CCc1cc(CN)on1

ion formed          atom  proton affinity (kcal/mol)
CCc1cc(CN)o[nH+]1   N     216.2
CCc1cc(C[NH3+])on1  N     214.1

CCc1cc(Cc2ccccc2)on1

ion formed                atom  proton affinity (kcal/mol)
CCc1cc(Cc2ccccc2)o[nH+]1  N     217.2

CCc1cc(OC(C)=O)on1

ion formed              atom  proton affinity (kcal/mol)
CCc1cc(OC(C)=O)o[nH+]1  N     214.1
CCc1cc(OC(C)=[OH+])on1  O     190.9

CCc1cc(OC)no1

ion formed         atom  proton affinity (kcal/mol)
CCc1cc(OC)[nH+]o1  N     214.8
CCc1cc([OH+]C)no1  O     176.8

CCc1cc(OC)on1

ion formed         atom  proton affinity (kcal/mol)
CCc1cc(OC)o[nH+]1  N     216.7
CCc1cc([OH+]C)on1  O     171.6